Distorted molecules, calculated forces (eV/Å, ±0.009) and positions (Å). Atoms in the order of the SMILES, hydrogens last

COCCOC(=O)/C=C/F:

Energy above the relaxed shape: 0.40 eV

atom,Fx (eV/Å),Fy (eV/Å),Fz (eV/Å),x (Å),y (Å),z (Å)
C1,0.04,2.95,-0.10,2.95,0.78,-0.95
O2,0.02,0.07,-0.06,2.06,0.67,0.13
C3,0.42,-0.04,-0.84,0.87,1.39,-0.09
C4,-2.92,0.85,0.20,-0.01,1.16,1.06
O5,-0.82,-0.79,-0.90,-0.46,-0.19,1.20
C6,0.80,2.52,-0.39,-1.50,-0.58,0.38
O7,0.43,-0.16,0.49,-2.06,0.18,-0.39
C8,1.98,-1.89,2.70,-1.84,-1.95,0.50
C9,-0.98,-1.47,-0.39,-2.81,-2.48,-0.20
F10,0.23,0.45,-0.02,-3.16,-3.77,-0.05
H11,-0.29,-0.52,-0.62,2.50,0.46,-1.87
H12,0.91,-0.83,0.20,3.83,0.26,-0.71
H13,-0.55,-1.59,0.41,3.26,1.89,-1.13
H14,0.24,0.23,0.30,0.38,1.05,-1.02
H15,-0.12,-0.45,0.00,1.09,2.48,-0.18
H16,0.42,0.15,0.54,0.48,1.37,1.99
H17,1.43,-0.84,0.08,-0.94,1.83,0.98
H18,-0.90,0.88,-1.16,-1.27,-2.58,1.26
H19,-0.35,0.48,-0.45,-3.39,-1.99,-0.93

Bond to hydrogen, length, relaxed length, force on H away from its neighbour:
C1–H11 1.07 1.09 0.81
C1–H12 1.05 1.09 1.22
C1–H13 1.17 1.09 -1.72
C3–H14 1.10 1.10 -0.43
C3–H15 1.12 1.10 -0.46
C4–H16 1.07 1.10 0.69
C4–H17 1.15 1.08 -1.65
C8–H18 1.14 1.08 -1.71
C9–H19 1.05 1.07 0.73

CC(=O)NCN(C=O)CP(C)C:

Energy above the relaxed shape: 2.95 eV

atom,Fx (eV/Å),Fy (eV/Å),Fz (eV/Å),x (Å),y (Å),z (Å)
C1,0.01,-3.89,2.01,-0.58,1.19,3.10
C2,-2.47,1.38,-3.86,-0.92,1.52,1.76
O3,0.17,-0.30,0.15,-0.76,2.64,1.29
N4,1.94,2.41,4.02,-1.55,0.52,0.96
C5,-4.31,-7.31,1.05,-1.78,0.87,-0.40
N6,2.93,3.19,-3.88,-0.75,0.61,-1.25
C7,4.31,-0.26,1.11,-0.12,1.73,-1.83
O8,-5.61,0.51,1.93,1.05,1.66,-2.42
C9,-1.82,-0.83,2.19,-0.25,-0.69,-1.61
P10,0.96,-1.23,-1.44,0.45,-1.54,-0.10
C11,-0.13,0.17,0.57,1.24,-2.98,-1.17
C12,-3.34,2.01,-2.38,1.93,-0.47,0.13
H13,0.72,-0.20,-1.27,-1.35,1.28,3.92
H14,1.72,1.74,0.90,0.28,1.70,3.33
H15,-1.00,0.89,0.82,-0.15,0.13,3.00
H16,-0.47,-0.96,-1.05,-1.32,-0.36,1.38
H17,1.78,1.63,-0.08,-2.67,0.06,-0.63
H18,-0.41,3.14,-0.81,-2.36,1.71,-0.37
H19,1.05,-1.09,-1.79,-0.60,2.66,-1.29
H20,-0.30,-0.20,-0.10,-1.09,-1.30,-1.93
H21,1.19,0.58,-1.01,0.44,-0.66,-2.39
H22,1.31,0.81,0.98,0.41,-3.66,-1.59
H23,-0.30,-0.26,0.74,1.77,-2.54,-2.04
H24,-1.25,0.36,-1.15,2.00,-3.50,-0.49
H25,-0.13,-0.26,-0.16,1.65,0.52,0.53
H26,3.03,-2.12,3.13,2.52,-0.89,0.79
H27,0.42,0.10,-0.62,2.42,-0.30,-0.80

Bond to hydrogen, length, relaxed length, force on H away from its neighbour:
C1–H13 1.13 1.08 -1.43
C1–H14 1.03 1.08 2.51
C1–H15 1.15 1.09 -1.27
N4–H16 1.00 1.01 0.30
C5–H17 1.23 1.10 -2.36
C5–H18 1.02 1.08 2.79
C7–H19 1.18 1.09 -2.11
C9–H20 1.09 1.09 0.37
C9–H21 1.04 1.08 1.56
C11–H22 1.15 1.09 -1.78
C11–H23 1.11 1.09 -0.83
C11–H24 1.14 1.10 -1.68
C12–H25 1.10 1.08 -0.26
C12–H26 0.98 1.09 4.84
C12–H27 1.06 1.09 0.75

C=C[C@H](S)OC/C=C\C:

Energy above the relaxed shape: 0.32 eV

atom,Fx (eV/Å),Fy (eV/Å),Fz (eV/Å),x (Å),y (Å),z (Å)
C1,0.68,2.72,-1.43,-0.14,1.39,3.07
C2,-0.73,-0.03,1.07,0.12,1.89,1.84
C3,0.48,-1.21,-0.57,0.29,1.01,0.67
S4,-0.13,0.88,-0.04,2.07,0.97,0.11
O5,-0.72,0.85,-0.13,-0.57,1.38,-0.35
C6,1.23,-0.05,-0.18,-0.73,0.49,-1.46
C7,1.12,-0.83,-0.29,-1.34,-0.80,-1.06
C8,0.07,1.72,0.08,-0.76,-2.02,-1.05
C9,1.31,0.52,-2.72,0.64,-2.36,-1.36
H10,-0.13,-0.27,0.05,-0.23,2.09,3.89
H11,-0.12,-1.51,0.26,-0.14,0.37,3.26
H12,0.08,-0.73,0.27,0.12,2.98,1.62
H13,0.07,0.25,0.13,0.12,-0.05,0.94
H14,0.01,-0.73,0.08,2.15,2.32,-0.07
H15,-0.32,0.03,-0.03,0.27,0.33,-1.90
H16,0.12,-0.11,0.42,-1.34,1.03,-2.20
H17,-1.33,-0.12,0.36,-2.33,-0.71,-0.73
H18,-0.72,-0.81,0.35,-1.35,-2.84,-0.73
H19,-0.17,0.52,1.29,0.70,-3.02,-2.29
H20,-0.87,-0.70,0.55,1.30,-1.49,-1.65
H21,0.07,-0.38,0.49,1.15,-2.88,-0.57

Bond to hydrogen, length, relaxed length, force on H away from its neighbour:
C1–H10 1.08 1.08 -0.13
C1–H11 1.04 1.08 1.53
C2–H12 1.11 1.08 -0.77
C3–H13 1.11 1.10 -0.22
S4–H14 1.36 1.34 -0.73
C6–H15 1.10 1.09 -0.28
C6–H16 1.10 1.09 -0.40
C7–H17 1.05 1.08 1.36
C8–H18 1.06 1.08 1.13
C9–H19 1.14 1.10 -1.36
C9–H20 1.13 1.09 -1.19
C9–H21 1.07 1.09 0.58